Conformers of C[C@@]12CCO[C@@H]1[C@@H](Cl)[C@@H](C(=O)O)C[C@](C)([N+](=O)[O-])CC2, computed (gas phase, atoms numbered as in the SMILES, hydrogens last, ±0.004 eV)

conformer: shape, ΔE (eV)
1: C7-C9-C10-O11 6°; C9-C10-O12-H31 2°; C13-C14-N16-O17 179°; hydrogen bond O12-H···O18 1.86 Å, 0.000
2: C7-C9-C10-O11 -2°; C9-C10-O12-H31 177°; C13-C14-N16-O17 -93°, 0.009
3: C7-C9-C10-O11 129°; C9-C10-O12-H31 -179°; C13-C14-N16-O17 -75°, 0.018
4: C7-C9-C10-O11 -28°; C9-C10-O12-H31 176°; C13-C14-N16-O17 175°, 0.036